Conformers, computed (gas phase, atoms numbered as in the SMILES, hydrogens last, machine-learned potential, ±0.4 kJ/mol)

C[C@]1(NS(=O)(=O)c2nccnn2)CC[C@@H]2C[C@@H](C(=O)O)C[C@H]2C1

conformer	shape	ΔE (kJ/mol)
1	C1-C2-N3-S4 77°; C2-N3-S4-O5 -170°; N3-S4-C7-N8 -146°; C16-C17-C18-O19 16°; C17-C18-O20-H38 -177°; C1 on C2 axial; N3 on C2 equatorial; C16 on C15 equatorial; C21 on C22 equatorial	0.0
2	C1-C2-N3-S4 47°; C2-N3-S4-O5 37°; N3-S4-C7-N8 -48°; C16-C17-C18-O19 17°; C17-C18-O20-H38 -177°; C1 on C2 axial; N3 on C2 equatorial; C16 on C15 equatorial; C21 on C22 equatorial	3.7
3	C1-C2-N3-S4 46°; C2-N3-S4-O5 170°; N3-S4-C7-N8 149°; C16-C17-C18-O19 -129°; C17-C18-O20-H38 179°; C1 on C2 axial; N3 on C2 equatorial; C16 on C15 equatorial; C21 on C22 equatorial	3.7
4	C1-C2-N3-S4 145°; C2-N3-S4-O5 173°; N3-S4-C7-N8 -114°; C16-C17-C18-O19 20°; C17-C18-O20-H38 -177°; C1 on C2 axial; N3 on C2 equatorial; C16 on C15 equatorial; C21 on C22 equatorial	9.3

CN(C)C[C@H](C#N)S(C)(=O)=O

conformer	shape	ΔE (kJ/mol)
1	C1-N2-C4-C5 139°; N2-C4-C5-C6 61°; C4-C5-S8-C9 83°	0.0
2	C1-N2-C4-C5 -79°; N2-C4-C5-C6 -65°; C4-C5-S8-C9 173°	5.7
3	C1-N2-C4-C5 71°; N2-C4-C5-C6 -88°; C4-C5-S8-C9 177°	7.4
4	C1-N2-C4-C5 63°; N2-C4-C5-C6 -83°; C4-C5-S8-C9 175°	7.7
5	C1-N2-C4-C5 -165°; N2-C4-C5-C6 -85°; C4-C5-S8-C9 69°	9.1

Cn1nncc1SCC(=O)NC(N)=O

conformer	shape	ΔE (kJ/mol)
1	C5-C6-S7-C8 -97°; C6-S7-C8-C9 60°; S7-C8-C9-O10 -148°; C8-C9-N11-C12 -175°; C9-N11-C12-N13 -10°; hydrogen bond N13-H···O10 1.94 Å	0.0
2	C5-C6-S7-C8 -98°; C6-S7-C8-C9 59°; S7-C8-C9-O10 -145°; C8-C9-N11-C12 -175°; C9-N11-C12-N13 -10°; hydrogen bond N13-H···O10 1.94 Å	0.1
3	C5-C6-S7-C8 -83°; C6-S7-C8-C9 -83°; S7-C8-C9-O10 -97°; C8-C9-N11-C12 -170°; C9-N11-C12-N13 -10°; hydrogen bond N13-H···O10 1.93 Å	1.9
4	C5-C6-S7-C8 -91°; C6-S7-C8-C9 -65°; S7-C8-C9-O10 -77°; C8-C9-N11-C12 -180°; C9-N11-C12-N13 6°; hydrogen bond N13-H···O10 1.92 Å	2.6
5	C5-C6-S7-C8 5°; C6-S7-C8-C9 65°; S7-C8-C9-O10 -150°; C8-C9-N11-C12 180°; C9-N11-C12-N13 -4°; hydrogen bond N13-H···O10 1.94 Å	3.4

C=C/C=C(/C(=O)C#CC)S(C)(=O)=O

conformer	shape	ΔE (kJ/mol)
1	C1-C2-C3-C4 -180°; C3-C4-C5-O6 -169°; C3-C4-S10-C11 121°	0.0
2	C1-C2-C3-C4 -180°; C3-C4-C5-O6 167°; C3-C4-S10-C11 -120°	0.0
3	C1-C2-C3-C4 -179°; C3-C4-C5-O6 16°; C3-C4-S10-C11 103°	6.9
4	C1-C2-C3-C4 179°; C3-C4-C5-O6 -18°; C3-C4-S10-C11 -102°	7.1
5	C1-C2-C3-C4 176°; C3-C4-C5-O6 36°; C3-C4-S10-C11 -71°	15.6

CS/C=C/[C@H](O)c1ccncc1

conformer	shape	ΔE (kJ/mol)
1	C1-S2-C3-C4 158°; C3-C4-C5-O6 -115°; C4-C5-O6-H19 48°; C4-C5-C7-C8 -63°	0.0
2	C1-S2-C3-C4 152°; C3-C4-C5-O6 -116°; C4-C5-O6-H19 51°; C4-C5-C7-C8 -61°	0.0
3	C1-S2-C3-C4 169°; C3-C4-C5-O6 -114°; C4-C5-O6-H19 48°; C4-C5-C7-C8 -59°	0.1
4	C1-S2-C3-C4 152°; C3-C4-C5-O6 4°; C4-C5-O6-H19 -175°; C4-C5-C7-C8 -107°	2.3
5	C1-S2-C3-C4 -148°; C3-C4-C5-O6 -126°; C4-C5-O6-H19 -175°; C4-C5-C7-C8 -92°	3.6

COCc1ccc(C=O)[nH]1

conformer	shape	ΔE (kJ/mol)
1	C1-O2-C3-C4 70°; O2-C3-C4-C5 -139°; C6-C7-C8-O9 179°	0.0
2	C1-O2-C3-C4 176°; O2-C3-C4-C5 157°; C6-C7-C8-O9 -179°	2.0
3	C1-O2-C3-C4 -65°; O2-C3-C4-C5 -58°; C6-C7-C8-O9 -180°	6.4
4	C1-O2-C3-C4 -180°; O2-C3-C4-C5 -180°; C6-C7-C8-O9 0°	16.5